**Bond dissociation enthalpies (computed, isolated molecules, 298.15 K, machine-learned potential, ±2 kJ/mol)**

COCC(OC)C(=O)NCC(C)=O:

{"bond": "N-H", "radicals_formed": "COCC(OC)C(=O)[N]CC(C)=O + hydrogen atom, [H]", "bond_dissociation_enthalpy_kj_per_mol": 477}
{"bond": "C-N", "radicals_formed": "COCC([C]=O)OC + CC(=O)C[NH]", "bond_dissociation_enthalpy_kj_per_mol": 422}
{"bond": "C-H", "radicals_formed": "[CH2]C(=O)CNC(=O)C(COC)OC + hydrogen atom, [H]", "bond_dissociation_enthalpy_kj_per_mol": 408}
{"bond": "C-H", "radicals_formed": "[CH2]OC(COC)C(=O)NCC(C)=O + hydrogen atom, [H]", "bond_dissociation_enthalpy_kj_per_mol": 407}
{"bond": "C-H", "radicals_formed": "[CH2]OCC(OC)C(=O)NCC(C)=O + hydrogen atom, [H]", "bond_dissociation_enthalpy_kj_per_mol": 406}
{"bond": "C-H", "radicals_formed": "CO[CH]C(OC)C(=O)NCC(C)=O + hydrogen atom, [H]", "bond_dissociation_enthalpy_kj_per_mol": 400}
{"bond": "C-N", "radicals_formed": "COCC(OC)C([NH])=O + [CH2]C(C)=O", "bond_dissociation_enthalpy_kj_per_mol": 394}
{"bond": "C-H", "radicals_formed": "COC[C](OC)C(=O)NCC(C)=O + hydrogen atom, [H]", "bond_dissociation_enthalpy_kj_per_mol": 366}
{"bond": "C-C", "radicals_formed": "COCC(OC)C(=O)NC[C]=O + methyl radical, [CH3]", "bond_dissociation_enthalpy_kj_per_mol": 365}
{"bond": "C-O", "radicals_formed": "methoxy radical, C[O] + [CH2]C(OC)C(=O)NCC(C)=O", "bond_dissociation_enthalpy_kj_per_mol": 359}
{"bond": "C-C", "radicals_formed": "CO[CH]COC + CC(=O)CN[C]=O", "bond_dissociation_enthalpy_kj_per_mol": 356}
{"bond": "C-O", "radicals_formed": "COC[CH]C(=O)NCC(C)=O + methoxy radical, C[O]", "bond_dissociation_enthalpy_kj_per_mol": 346}
{"bond": "C-O", "radicals_formed": "methyl radical, [CH3] + COC(C[O])C(=O)NCC(C)=O", "bond_dissociation_enthalpy_kj_per_mol": 345}
{"bond": "C-O", "radicals_formed": "COCC([O])C(=O)NCC(C)=O + methyl radical, [CH3]", "bond_dissociation_enthalpy_kj_per_mol": 344}
{"bond": "C-H", "radicals_formed": "COCC(OC)C(=O)N[CH]C(C)=O + hydrogen atom, [H]", "bond_dissociation_enthalpy_kj_per_mol": 341}
{"bond": "C-C", "radicals_formed": "[CH2]NC(=O)C(COC)OC + acetyl radical, C[C]=O", "bond_dissociation_enthalpy_kj_per_mol": 326}
{"bond": "C-C", "radicals_formed": "[CH2]OC + CO[CH]C(=O)NCC(C)=O", "bond_dissociation_enthalpy_kj_per_mol": 320}

BrCOc1cccc(C2CC2)c1:

{"bond": "C-H", "radicals_formed": "BrCOc1[c]ccc(C2CC2)c1 + hydrogen atom, [H]", "bond_dissociation_enthalpy_kj_per_mol": 474}
{"bond": "C-H", "radicals_formed": "BrCOc1cc[c]c(C2CC2)c1 + hydrogen atom, [H]", "bond_dissociation_enthalpy_kj_per_mol": 474}
{"bond": "C-C", "radicals_formed": "BrCOc1c[c]ccc1 + [CH]1CC1", "bond_dissociation_enthalpy_kj_per_mol": 472}
{"bond": "C-H", "radicals_formed": "BrCOc1c[c]cc(C2CC2)c1 + hydrogen atom, [H]", "bond_dissociation_enthalpy_kj_per_mol": 471}
{"bond": "C-H", "radicals_formed": "BrCOc1[c]c(C2CC2)ccc1 + hydrogen atom, [H]", "bond_dissociation_enthalpy_kj_per_mol": 468}
{"bond": "C-H", "radicals_formed": "BrCOc1cccc(C2[CH]C2)c1 + hydrogen atom, [H]", "bond_dissociation_enthalpy_kj_per_mol": 452}
{"bond": "C-O", "radicals_formed": "[O]CBr + [c]1cccc(C2CC2)c1", "bond_dissociation_enthalpy_kj_per_mol": 419}
{"bond": "C-H", "radicals_formed": "BrCOc1cccc([C]2CC2)c1 + hydrogen atom, [H]", "bond_dissociation_enthalpy_kj_per_mol": 408}
{"bond": "C-H", "radicals_formed": "Br[CH]Oc1cccc(C2CC2)c1 + hydrogen atom, [H]", "bond_dissociation_enthalpy_kj_per_mol": 406}
{"bond": "C-Br", "radicals_formed": "bromine atom, [Br] + [CH2]Oc1cccc(C2CC2)c1", "bond_dissociation_enthalpy_kj_per_mol": 286}
{"bond": "C-O", "radicals_formed": "[CH2]Br + [O]c1cccc(C2CC2)c1", "bond_dissociation_enthalpy_kj_per_mol": 277}

NCc1ccc(C2CC2)cn1:

{"bond": "C-C", "radicals_formed": "NCc1cc[c]cn1 + [CH]1CC1", "bond_dissociation_enthalpy_kj_per_mol": 472}
{"bond": "C-H", "radicals_formed": "NCc1[c]cc(C2CC2)cn1 + hydrogen atom, [H]", "bond_dissociation_enthalpy_kj_per_mol": 471}
{"bond": "C-H", "radicals_formed": "NCc1c[c]c(C2CC2)cn1 + hydrogen atom, [H]", "bond_dissociation_enthalpy_kj_per_mol": 468}
{"bond": "C-H", "radicals_formed": "NCc1ccc(C2[CH]C2)cn1 + hydrogen atom, [H]", "bond_dissociation_enthalpy_kj_per_mol": 453}
{"bond": "C-H", "radicals_formed": "NCc1ccc(C2CC2)[c]n1 + hydrogen atom, [H]", "bond_dissociation_enthalpy_kj_per_mol": 441}
{"bond": "N-H", "radicals_formed": "[NH]Cc1ccc(C2CC2)cn1 + hydrogen atom, [H]", "bond_dissociation_enthalpy_kj_per_mol": 416}
{"bond": "C-H", "radicals_formed": "NCc1ccc([C]2CC2)cn1 + hydrogen atom, [H]", "bond_dissociation_enthalpy_kj_per_mol": 406}
{"bond": "C-C", "radicals_formed": "[CH2]N + [c]1ccc(C2CC2)cn1", "bond_dissociation_enthalpy_kj_per_mol": 384}
{"bond": "C-H", "radicals_formed": "N[CH]c1ccc(C2CC2)cn1 + hydrogen atom, [H]", "bond_dissociation_enthalpy_kj_per_mol": 322}
{"bond": "C-N", "radicals_formed": "amino radical, [NH2] + [CH2]c1ccc(C2CC2)cn1", "bond_dissociation_enthalpy_kj_per_mol": 308}